Conformers (computed, isolated molecules, atoms numbered as in the SMILES, hydrogens last, from a machine-learned potential, ±0.004 eV):

**CO/C(COC(F)(F)F)=N\C[S@@](C)=O**

conformer: shape | energy above the lowest (eV)
- 1: C1-O2-C3-C4 2°; O2-C3-C4-O5 -65°; C3-C4-O5-C6 170°; C4-O5-C6-F7 178°; C3-N10-C11-S12 84° | 0.000
- 2: C1-O2-C3-C4 13°; O2-C3-C4-O5 63°; C3-C4-O5-C6 -168°; C4-O5-C6-F7 -177°; C3-N10-C11-S12 82° | 0.001
- 3: C1-O2-C3-C4 0°; O2-C3-C4-O5 -60°; C3-C4-O5-C6 -71°; C4-O5-C6-F7 68°; C3-N10-C11-S12 82° | 0.001
- 4: C1-O2-C3-C4 1°; O2-C3-C4-O5 65°; C3-C4-O5-C6 -170°; C4-O5-C6-F7 64°; C3-N10-C11-S12 174° | 0.009

**NC(=O)NC(=O)n1nc(Br)nc1F**

- 1: H14-N1-C2-O3 180°; N1-C2-N4-C5 0°; C2-N4-C5-O6 0°; N4-C5-N7-N8 -1°; hydrogen bond N1-H···O6 1.98 Å | 0.000
- 2: H14-N1-C2-O3 179°; N1-C2-N4-C5 0°; C2-N4-C5-O6 0°; N4-C5-N7-N8 -176°; hydrogen bond N1-H···O6 1.96 Å | 0.254